**Electron affinities of radicals, calculated (isolated molecules, 298.15 K, machine-learned potential, ±0.02 eV)**

radical: anion, electron affinity (eV)
CN(C)c1cc([NH])no1: CN(C)c1cc([NH-])no1, 1.805
[O]N=Cc1cn[nH]c1: [O-]N=Cc1cn[nH]c1, 1.808
ON=CC1=C[N]N=C1: ON=Cc1cn[n-]c1, 3.155
COC(=O)[CH]C(=O)Cl: COC(=O)[CH-]C(=O)Cl, 3.465